# Reaction enthalpies from bond strengths, calculated (isolated molecules, 298.15 K, bond dissociation enthalpies in kJ/mol, from a machine-learned potential, ±2 kJ/mol)

C=CC(CC#N)OC(C)=O + F -> CC(=O)F + C=CC(O)CC#N: ΔH 33.4 kJ/mol
  broken: C-O in C=CC(CC#N)OC(C)=O 424.3, F-H in F 570.3
  formed: C-F in CC(=O)F 509.2, O-H in C=CC(O)CC#N 452.0

CCCNC(=O)OCC(=O)OC + ClCl -> CCC(Cl)NC(=O)OCC(=O)OC + Cl: ΔH -133.4 kJ/mol
  broken: C-H in CCCNC(=O)OCC(=O)OC 395.3, Cl-Cl in ClCl 242.0
  formed: C-Cl in CCC(Cl)NC(=O)OCC(=O)OC 339.6, H-Cl in Cl 431.1

CC(=O)c1cc(F)n[nH]1 + C -> CC(=O)c1cc(C)n[nH]1 + F: ΔH -51.0 kJ/mol
  broken: C-F in CC(=O)c1cc(F)n[nH]1 541.5, C-H in C 438.0
  formed: C-C in CC(=O)c1cc(C)n[nH]1 460.2, F-H in F 570.3